Calculated proton affinities of FC(F)(F)N1CC2CCCCC21 (isolated molecules, 298.15 K, machine-learned potential, ±0.02 eV)

ion formed	atom	proton affinity (eV)
FC(F)(F)[NH+]1CC2CCCCC21	N	9.117